Computed electron affinities of radicals (gas phase, 298.15 K, ±0.02 eV):

| radical | anion | electron affinity (eV) |
| --- | --- | --- |
| [CH2]C(=O)NCNC(=O)NC | [CH2-]C(=O)NCNC(=O)NC | 1.896 |
| C[N]C(=O)NCNC(C)=O | C[N-]C(=O)NCNC(C)=O | 2.719 |
| CNC(=O)[N]CNC(C)=O | CNC(=O)[N-]CNC(C)=O | 2.899 |
| CNC(=O)NC[N]C(C)=O | CNC(=O)NC[N-]C(C)=O | 3.227 |